Conformers of O=[N+]([O-])COCOCCCl, computed (gas phase, atoms numbered as in the SMILES, hydrogens last, machine-learned potential, ±0.004 eV)

conformer	shape	relative energy (eV)
1	O1-N2-C4-O5 9°; N2-C4-O5-C6 -82°; C4-O5-C6-O7 -62°; O5-C6-O7-C8 -69°; C6-O7-C8-C9 163°	0.000
2	O1-N2-C4-O5 9°; N2-C4-O5-C6 -84°; C4-O5-C6-O7 -67°; O5-C6-O7-C8 -79°; C6-O7-C8-C9 70°	0.023
3	O1-N2-C4-O5 7°; N2-C4-O5-C6 -82°; C4-O5-C6-O7 -67°; O5-C6-O7-C8 -69°; C6-O7-C8-C9 -173°	0.033
4	O1-N2-C4-O5 164°; N2-C4-O5-C6 -96°; C4-O5-C6-O7 62°; O5-C6-O7-C8 75°; C6-O7-C8-C9 174°	0.072
5	O1-N2-C4-O5 -18°; N2-C4-O5-C6 -90°; C4-O5-C6-O7 62°; O5-C6-O7-C8 77°; C6-O7-C8-C9 83°	0.085